## Conformers of NS(=O)(=O)CN(c1ccnc(O)n1)[C@H]1CCO[C@@H]1S(N)(=O)=O (computed, gas phase, atoms numbered as in the SMILES, hydrogens last, from a machine-learned potential, ±0.1 kcal/mol)

conformer: shape | relative energy (kcal/mol)
1: H23-N1-S2-O3 170°; N1-S2-C5-N6 -64°; S2-C5-N6-C7 -96°; C5-N6-C7-C8 19°; N10-C11-O12-H29 0°; hydrogen bond N1-H···O22 1.93 Å | 0.00
2: H23-N1-S2-O3 -22°; N1-S2-C5-N6 -117°; S2-C5-N6-C7 -71°; C5-N6-C7-C8 -10°; N10-C11-O12-H29 1°; hydrogen bond N1-H···O22 1.97 Å | 0.43
3: H23-N1-S2-O3 -175°; N1-S2-C5-N6 -25°; S2-C5-N6-C7 89°; C5-N6-C7-C8 168°; N10-C11-O12-H29 -179°; hydrogen bond N1-H···O22 2.03 Å | 0.44
4: H23-N1-S2-O3 -12°; N1-S2-C5-N6 -102°; S2-C5-N6-C7 -84°; C5-N6-C7-C8 171°; N10-C11-O12-H29 -1°; hydrogen bond N1-H···O21 1.95 Å | 2.61
5: H23-N1-S2-O3 -10°; N1-S2-C5-N6 1°; S2-C5-N6-C7 -76°; C5-N6-C7-C8 -6°; N10-C11-O12-H29 -179°; hydrogen bond O12-H···O21 2.06 Å | 5.09